Calculated positions (Å) and forces (eV/Å, ±0.009), a distorted molecule. Atoms in the order of the SMILES, hydrogens last

C#CCC#CCN(C)C

Energy above the relaxed shape: 2.091 eV

atom x y z Fx Fy Fz
C1 -0.451 -1.476 3.467 -5.853 -11.648 3.565
C2 0.024 -0.498 3.218 4.881 10.698 -4.069
C3 0.616 0.751 2.662 1.261 0.303 1.780
C4 0.687 0.887 1.180 -0.896 -1.395 15.613
C5 0.735 0.968 0.083 1.206 1.119 -15.519
C6 0.814 1.048 -1.420 -2.848 0.806 0.036
N7 -0.103 0.028 -2.098 0.835 2.301 0.349
C8 -1.482 0.219 -1.700 0.799 3.854 -4.075
C9 0.314 -1.299 -1.809 -0.717 -0.192 -0.008
H10 -0.960 -2.412 3.789 0.896 1.469 -0.558
H11 0.149 1.620 3.177 -0.130 -0.479 -0.807
H12 1.643 0.798 3.164 -0.899 -0.057 -1.190
H13 0.458 2.118 -1.730 0.591 -1.983 0.433
H14 1.792 0.904 -1.822 0.713 -0.143 0.072
H15 -1.700 1.336 -1.995 0.038 -1.946 0.673
H16 -2.092 -0.364 -2.349 -0.595 -0.654 -0.183
H17 -1.698 0.121 -0.716 -0.574 -0.686 3.270
H18 0.132 -1.475 -0.765 0.507 -0.546 0.984
H19 -0.409 -1.960 -2.312 0.833 -0.132 -0.295
H20 1.360 -1.380 -2.082 -0.045 -0.689 -0.071

Bond to hydrogen, length, relaxed length, force on H away from its neighbour:
C1–H10 1.113 1.061 -1.807
C3–H11 1.113 1.091 -0.693
C3–H12 1.144 1.091 -1.331
C6–H13 1.170 1.090 -2.109
C6–H14 1.067 1.091 0.646
C8–H15 1.176 1.089 -2.025
C8–H16 1.065 1.089 0.811
C8–H17 1.012 1.099 3.368
C9–H18 1.074 1.099 0.960
C9–H19 1.101 1.089 -0.333
C9–H20 1.084 1.089 0.026